Computed electron affinities of radicals (gas phase, 298.15 K, ±2 kJ/mol)

| radical | anion | electron affinity (kJ/mol) |
| --- | --- | --- |
| [CH2]C(=O)c1c[nH]c2cc(C=O)ccc12 | [CH2-]C(=O)c1c[nH]c2cc(C=O)ccc12 | 209 |
| CC(=O)C1=C[N]c2cc(C=O)ccc21 | CC(=O)c1c[n-]c2cc(C=O)ccc12 | 340 |